Reaction thermochemistry, calculated (isolated molecules, 298.15 K, ±0.8 kcal/mol)

reaction: type; reaction enthalpy (kcal/mol)
- CC(C)c1cc(CN)nc(O)n1 + nitric acid (O[N+](=O)[O-]) = CC(C)c1nc(O)nc(CN)c1[N+](=O)[O-] + water (O): nitration of the aromatic ring with nitric acid; -24.4
- CC(C)c1cc(CN)nc(O)n1 + chlorine (ClCl) = CC(C)(Cl)c1cc(CN)nc(O)n1 + hydrogen chloride (Cl): chlorination of a saturated carbon; -31.0
- Cc1nc(C(C)C)c[nH]1 + methane (C) = propane (CCC) + Cc1c[nH]c(C)n1: exchange of groups with methane; 4.2
- Cc1nc(C(C)C)c[nH]1 + methane (C) = ethane (CC) + CCc1c[nH]c(C)n1: exchange of groups with methane; 4.3
- COc1ccc(C2C(=O)OCC2C(C)(C)C)cc1 + chlorine (ClCl) = COc1ccc(C2C(=O)OCC2C(C)(C)C)cc1Cl + hydrogen chloride (Cl): chlorination of the aromatic ring; -27.6
- COc1ccc(C2C(=O)OCC2C(C)(C)C)cc1 + chlorine (ClCl) = COc1ccc(C2C(=O)OCC2C(C)(C)C)c(Cl)c1 + hydrogen chloride (Cl): chlorination of the aromatic ring; -29.9
- CC(C)(S)CC(N)=O + methane (C) = CC(C)S + CCC(N)=O: exchange of groups with methane; 5.2
- CC(C)(S)CC(N)=O + water (O) = CC(C)(S)CC(=O)O + ammonia (N): hydrolysis of the C(=O)-N bond; 0.7
- C#CCC=CC(=C)Cc1ccccc1 + bromine (BrBr) = C#CCC(Br)C(Br)C(=C)Cc1ccccc1: addition of bromine to the C=C bond; -24.5
- C#CCC=CC(=C)Cc1ccccc1 + chlorine (ClCl) = C#CCC=CC(=C)Cc1cccc(Cl)c1 + hydrogen chloride (Cl): chlorination of the aromatic ring; -29.7
- CC(C)c1cc(CN)cc(-c2ccccc2)c1 + chlorine (ClCl) = CC(CCl)c1cc(CN)cc(-c2ccccc2)c1 + hydrogen chloride (Cl): chlorination of a saturated carbon; -28.9
- CC(C)c1cc(CN)cc(-c2ccccc2)c1 + methane (C) = methylamine (CN) + Cc1cc(-c2ccccc2)cc(C(C)C)c1: exchange of groups with methane; 4.1